# Conformers (computed, gas phase, atoms numbered as in the SMILES, hydrogens last, ±0.4 kJ/mol)

## CP(C)CO/C=C\c1ccc(N)cc1

conformer	shape	ΔE (kJ/mol)
1	C1-P2-C4-O5 51°; P2-C4-O5-C6 180°; C4-O5-C6-C7 178°; C6-C7-C8-C9 3°; C10-C11-N12-H27 156°	0.00
2	C1-P2-C4-O5 -51°; P2-C4-O5-C6 -101°; C4-O5-C6-C7 159°; C6-C7-C8-C9 -168°; C10-C11-N12-H27 156°	0.15
3	C1-P2-C4-O5 53°; P2-C4-O5-C6 -99°; C4-O5-C6-C7 164°; C6-C7-C8-C9 -173°; C10-C11-N12-H27 27°	0.16
4	C1-P2-C4-O5 -50°; P2-C4-O5-C6 171°; C4-O5-C6-C7 -175°; C6-C7-C8-C9 173°; C10-C11-N12-H27 -156°	0.33

## N[C@@](O)(CB(O)O)c1ccco1

conformer	shape	ΔE (kJ/mol)
1	H13-N1-C2-O3 -85°; N1-C2-O3-H15 -39°; N1-C2-C4-B5 -173°; C2-C4-B5-O6 36°; C4-B5-O6-H18 -3°; hydrogen bond O6-H···O3 1.93 Å	0.00
2	H13-N1-C2-O3 57°; N1-C2-O3-H15 167°; N1-C2-C4-B5 176°; C2-C4-B5-O6 50°; C4-B5-O6-H18 -177°; hydrogen bond O3-H···O6 2.01 Å	8.90
3	H13-N1-C2-O3 -180°; N1-C2-O3-H15 -54°; N1-C2-C4-B5 60°; C2-C4-B5-O6 -108°; C4-B5-O6-H18 -2°	23.73
4	H13-N1-C2-O3 -83°; N1-C2-O3-H15 -37°; N1-C2-C4-B5 -65°; C2-C4-B5-O6 53°; C4-B5-O6-H18 -178°; hydrogen bond N1-H···O6 2.15 Å	23.94
5	H13-N1-C2-O3 55°; N1-C2-O3-H15 180°; N1-C2-C4-B5 -72°; C2-C4-B5-O6 -116°; C4-B5-O6-H18 180°; hydrogen bond N1-H···O7 2.23 Å	28.56

## Cc1ccc(CC(O)(O)C#N)cc1

conformer	shape	ΔE (kJ/mol)
1	C4-C5-C6-C7 -83°; C5-C6-C7-O8 71°; C6-C7-O8-H21 -174°; C6-C7-O9-H22 47°	0.00
2	C4-C5-C6-C7 87°; C5-C6-C7-O8 55°; C6-C7-O8-H21 -51°; C6-C7-O9-H22 -174°	3.64
3	C4-C5-C6-C7 96°; C5-C6-C7-O8 -174°; C6-C7-O8-H21 -56°; C6-C7-O9-H22 -177°	8.31
4	C4-C5-C6-C7 95°; C5-C6-C7-O8 -177°; C6-C7-O8-H21 179°; C6-C7-O9-H22 -49°	8.97
5	C4-C5-C6-C7 89°; C5-C6-C7-O8 64°; C6-C7-O8-H21 -50°; C6-C7-O9-H22 49°	11.45